Calculated conformers of CO[C@@](C)(O)CC(C)=O (isolated molecules, atoms numbered as in the SMILES, hydrogens last, from a machine-learned potential, ±0.4 kJ/mol):

conformer: shape, relative energy (kJ/mol)
1: C1-O2-C3-C4 -61°; O2-C3-O5-H16 75°; O2-C3-C6-C7 -56°; C3-C6-C7-C8 120°; hydrogen bond O5-H···O9 1.95 Å, 0.00
2: C1-O2-C3-C4 -63°; O2-C3-O5-H16 171°; O2-C3-C6-C7 -172°; C3-C6-C7-C8 -168°; hydrogen bond O5-H···O9 2.00 Å, 12.01
3: C1-O2-C3-C4 -176°; O2-C3-O5-H16 92°; O2-C3-C6-C7 -80°; C3-C6-C7-C8 150°; hydrogen bond O5-H···O9 1.85 Å, 12.84
4: C1-O2-C3-C4 -170°; O2-C3-O5-H16 170°; O2-C3-C6-C7 -178°; C3-C6-C7-C8 -154°; hydrogen bond O5-H···O9 1.94 Å, 13.27
5: C1-O2-C3-C4 -53°; O2-C3-O5-H16 59°; O2-C3-C6-C7 58°; C3-C6-C7-C8 -100°, 13.56